**Calculated conformers (isolated molecules, atoms numbered as in the SMILES, hydrogens last, machine-learned potential, ±0.4 kJ/mol)**

C/N=C(\COC)CC(C)=O:

| conformer | shape | energy above the lowest (kJ/mol) |
| --- | --- | --- |
| 1 | N2-C3-C4-O5 -165°; C3-C4-O5-C6 -171°; N2-C3-C7-C8 -118°; C3-C7-C8-C9 -164° | 0.00 |
| 2 | N2-C3-C4-O5 -155°; C3-C4-O5-C6 80°; N2-C3-C7-C8 -119°; C3-C7-C8-C9 -164° | 6.14 |
| 3 | N2-C3-C4-O5 83°; C3-C4-O5-C6 160°; N2-C3-C7-C8 -123°; C3-C7-C8-C9 80° | 7.14 |
| 4 | N2-C3-C4-O5 145°; C3-C4-O5-C6 -90°; N2-C3-C7-C8 -110°; C3-C7-C8-C9 -140° | 9.42 |

C/N=C(/COC)CC1CC1:

| conformer | shape | energy above the lowest (kJ/mol) |
| --- | --- | --- |
| 1 | N2-C3-C4-O5 137°; C3-C4-O5-C6 -69°; N2-C3-C7-C8 101°; C3-C7-C8-C9 85° | 0.00 |
| 2 | N2-C3-C4-O5 -137°; C3-C4-O5-C6 66°; N2-C3-C7-C8 -87°; C3-C7-C8-C9 -155° | 0.31 |
| 3 | N2-C3-C4-O5 -141°; C3-C4-O5-C6 -177°; N2-C3-C7-C8 -102°; C3-C7-C8-C9 -153° | 1.05 |
| 4 | N2-C3-C4-O5 -142°; C3-C4-O5-C6 -179°; N2-C3-C7-C8 -100°; C3-C7-C8-C9 -153° | 1.18 |
| 5 | N2-C3-C4-O5 -139°; C3-C4-O5-C6 -178°; N2-C3-C7-C8 -126°; C3-C7-C8-C9 77° | 3.65 |

C/N=C(\COC)CC1CC1:

| conformer | shape | energy above the lowest (kJ/mol) |
| --- | --- | --- |
| 1 | N2-C3-C4-O5 -170°; C3-C4-O5-C6 -179°; N2-C3-C7-C8 -110°; C3-C7-C8-C9 74° | 0.00 |
| 2 | N2-C3-C4-O5 -142°; C3-C4-O5-C6 70°; N2-C3-C7-C8 -106°; C3-C7-C8-C9 -155° | 1.00 |
| 3 | N2-C3-C4-O5 178°; C3-C4-O5-C6 -180°; N2-C3-C7-C8 -6°; C3-C7-C8-C9 -160° | 2.92 |
| 4 | N2-C3-C4-O5 -49°; C3-C4-O5-C6 -63°; N2-C3-C7-C8 110°; C3-C7-C8-C9 -75° | 3.28 |
| 5 | N2-C3-C4-O5 -47°; C3-C4-O5-C6 -66°; N2-C3-C7-C8 100°; C3-C7-C8-C9 160° | 4.49 |

C/N=C(\COC)CN(C)C:

| conformer | shape | energy above the lowest (kJ/mol) |
| --- | --- | --- |
| 1 | N2-C3-C4-O5 -47°; C3-C4-O5-C6 -67°; N2-C3-C7-N8 111°; C3-C7-N8-C9 160° | 0.00 |
| 2 | N2-C3-C4-O5 -53°; C3-C4-O5-C6 -64°; N2-C3-C7-N8 -123°; C3-C7-N8-C9 70° | 0.11 |
| 3 | N2-C3-C4-O5 -65°; C3-C4-O5-C6 180°; N2-C3-C7-N8 -122°; C3-C7-N8-C9 72° | 0.13 |

C/N=C(\COC)C[S@](C)=O:

| conformer | shape | energy above the lowest (kJ/mol) |
| --- | --- | --- |
| 1 | N2-C3-C4-O5 -162°; C3-C4-O5-C6 -156°; N2-C3-C7-S8 -99°; C3-C7-S8-C9 72° | 0.00 |
| 2 | N2-C3-C4-O5 63°; C3-C4-O5-C6 160°; N2-C3-C7-S8 -114°; C3-C7-S8-C9 48° | 3.10 |
| 3 | N2-C3-C4-O5 -64°; C3-C4-O5-C6 178°; N2-C3-C7-S8 -102°; C3-C7-S8-C9 67° | 3.99 |
| 4 | N2-C3-C4-O5 -54°; C3-C4-O5-C6 -66°; N2-C3-C7-S8 -102°; C3-C7-S8-C9 68° | 4.97 |
| 5 | N2-C3-C4-O5 -42°; C3-C4-O5-C6 -67°; N2-C3-C7-S8 101°; C3-C7-S8-C9 -180° | 8.57 |

C/N=C(\COC)C[N+](=O)[O-]:

| conformer | shape | energy above the lowest (kJ/mol) |
| --- | --- | --- |
| 1 | N2-C3-C4-O5 -167°; C3-C4-O5-C6 -170°; N2-C3-C7-N8 -120°; C3-C7-N8-O9 19° | 0.00 |
| 2 | N2-C3-C4-O5 54°; C3-C4-O5-C6 66°; N2-C3-C7-N8 -119°; C3-C7-N8-O9 -94° | 10.31 |